Calculated reaction energies (gas phase, 298.15 K, ±0.02 to 0.05 eV)

reaction	type	reaction enthalpy (eV)	Gibbs energy of reaction (eV)
C=Cn1nnc(NO)n1 + O → OCCn1nnc(NO)n1	addition of water to the C=C bond	-0.426	0.063
C=Cn1nnc(NO)n1 + C=CC=C → ONc1nnn(C2CC=CCC2)n1	Diels-Alder reaction with 1,3-butadiene	-1.792	-1.167
C=Cn1nnc2c1C(S(C)(=O)=O)C(C(N)=O)(C(=O)OB(O)O)SC2 + Cl → CS(=O)(=O)C1c2c(nnn2CCCl)CSC1(C(N)=O)C(=O)OB(O)O	addition of hydrogen chloride to the C=C bond	-0.760	-0.293
C=Cn1nnc2c1C(S(C)(=O)=O)C(C(N)=O)(C(=O)OB(O)O)SC2 + [H][H] → CCn1nnc2c1C(S(C)(=O)=O)C(C(N)=O)(C(=O)OB(O)O)SC2	hydrogenation of the C=C bond	-1.343	-0.939
C=Cn1nnnc1C + C=CC=C → Cc1nnnn1C1CC=CCC1	Diels-Alder reaction with 1,3-butadiene	-1.797	-1.158
C=Cn1nnnc1C + Cl → Cc1nnnn1C(C)Cl	addition of hydrogen chloride to the C=C bond	-0.637	-0.169
C=Cn1nnnc1F + Cl → Fc1nnnn1CCCl	addition of hydrogen chloride to the C=C bond	-0.605	-0.145
C=Cn1nnnc1F + O → OCCn1nnnc1F	addition of water to the C=C bond	-0.436	0.062
CC#CC1CCC(C(=O)CC2CCCCC2C(N)=O)CC1 + [H][H] → CC=CC1CCC(C(=O)CC2CCCCC2C(N)=O)CC1	hydrogenation of the C#C bond to C=C	-1.594	-1.157
CC#CC1CCC(C(=O)CC2CCCCC2C(N)=O)CC1 + CO → CC#CC1CCC(C(O)(CC2CCCCC2C(N)=O)OC)CC1	addition of methanol to the carbonyl group	0.065	0.643
CC#Cc1cc(Cl)ccn1 + ClCl → CC#Cc1cc(Cl)cc(Cl)n1 + Cl	chlorination of the aromatic ring	-1.302	-1.281
CC#Cc1cc(Cl)ccn1 + O[N+](=O)[O-] → CC#Cc1cc(Cl)c([N+](=O)[O-])cn1 + O	nitration of the aromatic ring with nitric acid	-0.943	-0.884
CC#Cc1nncc(B(O)O)c1COC(F)(F)F + O[N+](=O)[O-] → CC#Cc1nnc([N+](=O)[O-])c(B(O)O)c1COC(F)(F)F + O	nitration of the aromatic ring with nitric acid	-1.052	-0.979
CC#Cc1nncc(B(O)O)c1COC(F)(F)F + C → CC#Cc1nncc(B(O)O)c1C + COC(F)(F)F	exchange of groups with methane	0.090	-0.048
CC#Cn1c(SC)cnc1C=NO + ClCl → CC#Cn1c(SCCl)cnc1C=NO + Cl	chlorination of a saturated carbon	-1.185	-1.144
CC#Cn1c(SC)cnc1C=NO + OO → CC#Cn1c(S(C)=O)cnc1C=NO + O	oxidation of the sulfur atom with hydrogen peroxide	-2.024	-1.953
CC(=C(S)CCO)C1CO1 + ClCl → CC(=C(S)CCO)C1(Cl)CO1 + Cl	chlorination of a saturated carbon	-1.357	-1.323
CC(=C(S)CCO)C1CO1 + Cl → CC(Cl)(C(S)CCO)C1CO1	addition of hydrogen chloride to the C=C bond	-0.528	-0.023
CC(=CC1CCCN1)N(N)C(O)=CN + Br → CC(=CC1CCCN1)N(N)C(O)C(N)Br	addition of hydrogen bromide to the C=C bond	-0.589	-0.157
CC(=CC1CCCN1)N(N)C(O)=CN + O → CC(=CC1CCCN1)N(N)C(O)(O)CN	addition of water to the C=C bond	-0.576	-0.101